Bond strengths of O=C(O)c1cc(=O)c2ccccc2o1 (computed, isolated molecules, 298.15 K, ±2 kJ/mol)

| bond | radicals formed | bond dissociation enthalpy (kJ/mol) |
| --- | --- | --- |
| C-O | O=[C]c1cc(=O)c2ccccc2o1 + hydroxyl radical, [OH] | 457.9 |
| C-C | O=[C]O + O=c1c[c]oc2ccccc12 | 426.9 |
| O-H | [O]C(=O)c1cc(=O)c2ccccc2o1 + hydrogen atom, [H] | 463.3 |
| C-H | O=C(O)c1[c]c(=O)c2ccccc2o1 + hydrogen atom, [H] | 491.3 |
| C-H | O=C(O)c1cc(=O)c2[c]cccc2o1 + hydrogen atom, [H] | 483.1 |
| C-H | O=C(O)c1cc(=O)c2c[c]ccc2o1 + hydrogen atom, [H] | 475.6 |
| C-H | O=C(O)c1cc(=O)c2cc[c]cc2o1 + hydrogen atom, [H] | 473.7 |
| C-H | O=C(O)c1cc(=O)c2ccc[c]c2o1 + hydrogen atom, [H] | 483.4 |